Distorted molecules, computed positions (Å) and forces (eV/Å, ±0.009). Atoms in the order of the SMILES, hydrogens last

N#C[C@H]1C[C@H]1c1ccco1:

Energy above the relaxed shape: 0.628 eV

atom x y z Fx Fy Fz
N1 0.558 0.671 2.924 -0.001 0.034 -0.027
C2 1.153 0.405 1.968 0.047 -0.339 0.023
C3 1.892 0.078 0.780 0.480 -0.899 -0.957
C4 1.795 -1.330 0.093 -8.651 4.304 4.238
C5 1.141 -0.062 -0.538 1.260 -0.851 0.249
C6 -0.314 0.144 -0.574 -0.001 -0.371 -0.010
C7 -1.094 1.251 -0.486 0.055 0.035 0.027
C8 -2.447 0.804 -0.608 -0.004 -0.029 -0.001
C9 -2.383 -0.541 -0.757 0.022 0.004 -0.005
O10 -1.092 -0.965 -0.741 -0.048 0.005 -0.002
H11 2.878 0.514 0.733 -0.055 0.216 0.004
H12 0.977 -1.930 0.615 1.604 0.427 -0.943
H13 2.562 -1.749 -0.281 5.341 -2.763 -2.611
H14 1.694 0.302 -1.394 -0.052 0.218 0.013
H15 -0.748 2.258 -0.334 0.002 0.005 -0.001
H16 -3.341 1.399 -0.577 0.006 0.007 -0.002
H17 -3.126 -1.307 -0.877 -0.004 -0.002 0.004

C=CCCC(=C=O)C(C)(C)C:

Energy above the relaxed shape: 0.525 eV

atom x y z Fx Fy Fz
C1 -0.110 3.087 2.014 -0.013 -0.009 -0.019
C2 -0.942 2.483 1.167 0.003 0.013 -0.005
C3 -1.652 1.193 1.438 0.012 0.016 0.019
C4 -1.384 0.138 0.363 -0.008 -0.007 0.005
C5 0.047 -0.346 0.311 0.014 0.017 0.016
C6 0.845 -0.116 1.331 0.007 -0.013 -0.014
O7 1.557 0.088 2.234 -0.013 0.001 -0.008
C8 0.580 -1.112 -0.896 -0.012 -0.143 0.213
C9 -0.370 -2.266 -1.226 -0.203 -2.016 2.618
C10 0.673 -0.169 -2.100 -0.047 -0.085 -0.056
C11 1.966 -1.679 -0.605 0.032 0.008 -0.012
H12 0.370 4.021 1.760 0.003 0.005 0.000
H13 0.117 2.657 2.980 0.003 -0.008 0.012
H14 -1.134 2.938 0.200 0.001 -0.004 0.009
H15 -2.729 1.374 1.471 0.001 -0.004 -0.004
H16 -1.367 0.814 2.422 -0.003 -0.001 -0.003
H17 -1.644 0.561 -0.610 0.001 0.008 -0.018
H18 -2.054 -0.711 0.519 0.000 -0.012 0.001
H19 0.003 -2.822 -2.086 0.009 -0.147 0.125
H20 -1.367 -1.901 -1.473 -0.049 -0.113 0.157
H21 -0.471 -3.087 -0.213 0.286 2.450 -3.056
H22 1.367 0.645 -1.893 0.003 -0.003 0.014
H23 1.027 -0.713 -2.977 -0.002 0.015 0.006
H24 -0.297 0.262 -2.346 -0.004 0.014 -0.003
H25 1.936 -2.379 0.231 -0.011 0.011 -0.007
H26 2.344 -2.208 -1.481 -0.010 0.004 0.018
H27 2.675 -0.885 -0.363 0.000 0.003 -0.008